## Loss of hydrogen from the alcohol by substituent (calculated, isolated molecules, 298.15 K, from a machine-learned potential, ±0.03 eV)

substituent	molecule	product	reaction enthalpy (eV)
trimethylsilyl	C[Si](C)(C)C(CO)CCc1ccccc1	C[Si](C)(C)C(C=O)CCc1ccccc1 + [H][H]	0.523
H	OCCCCc1ccccc1	O=CCCCc1ccccc1 + [H][H]	0.688
hydroxymethyl	OCC(CO)CCc1ccccc1	O=CC(CO)CCc1ccccc1 + [H][H]	0.694
methyl	CC(CO)CCc1ccccc1	CC(C=O)CCc1ccccc1 + [H][H]	0.707
cyanomethyl	N#CCC(CO)CCc1ccccc1	N#CCC(C=O)CCc1ccccc1 + [H][H]	0.784
trifluoromethyl	OCC(CCc1ccccc1)C(F)(F)F	O=CC(CCc1ccccc1)C(F)(F)F + [H][H]	0.819
chloro	OCC(Cl)CCc1ccccc1	O=CC(Cl)CCc1ccccc1 + [H][H]	0.911